**Calculated conformers (gas phase, atoms numbered as in the SMILES, hydrogens last, ±0.1 kcal/mol)**

CC(=O)C/C=C/C(=O)CC(N)=O:

conformer	shape	relative energy (kcal/mol)
1	C1-C2-C4-C5 -52°; C2-C4-C5-C6 -112°; C5-C6-C7-O8 -172°; C6-C7-C9-C10 -78°; C7-C9-C10-N11 -69°	0.00
2	C1-C2-C4-C5 -175°; C2-C4-C5-C6 126°; C5-C6-C7-O8 176°; C6-C7-C9-C10 -165°; C7-C9-C10-N11 -26°; hydrogen bond N11-H···O8 1.95 Å	0.82
3	C1-C2-C4-C5 166°; C2-C4-C5-C6 -134°; C5-C6-C7-O8 175°; C6-C7-C9-C10 -158°; C7-C9-C10-N11 -30°; hydrogen bond N11-H···O8 1.95 Å	0.97
4	C1-C2-C4-C5 91°; C2-C4-C5-C6 -114°; C5-C6-C7-O8 168°; C6-C7-C9-C10 90°; C7-C9-C10-N11 64°	1.35
5	C1-C2-C4-C5 -170°; C2-C4-C5-C6 -113°; C5-C6-C7-O8 -163°; C6-C7-C9-C10 -86°; C7-C9-C10-N11 -58°	1.50

C=C(C)c1ccc(CC(=O)O)cc1:

conformer	shape	relative energy (kcal/mol)
1	C1-C2-C4-C5 151°; C6-C7-C8-C9 79°; C7-C8-C9-O10 -95°; C8-C9-O11-H23 -177°	0.00
2	C1-C2-C4-C5 156°; C6-C7-C8-C9 -111°; C7-C8-C9-O10 -91°; C8-C9-O11-H23 -176°	0.03
3	C1-C2-C4-C5 -28°; C6-C7-C8-C9 -66°; C7-C8-C9-O10 13°; C8-C9-O11-H23 -178°	0.36
4	C1-C2-C4-C5 27°; C6-C7-C8-C9 100°; C7-C8-C9-O10 5°; C8-C9-O11-H23 -180°	0.41

O=c1cc(CCO)[nH]c(=O)[nH]1:

conformer	shape	relative energy (kcal/mol)
1	C3-C4-C5-C6 -128°; C4-C5-C6-O7 -71°; C5-C6-O7-H17 176°; hydrogen bond N8-H···O7 2.06 Å	0.00
2	C3-C4-C5-C6 -133°; C4-C5-C6-O7 -69°; C5-C6-O7-H17 -80°; hydrogen bond N8-H···O7 2.04 Å	0.90
3	C3-C4-C5-C6 -97°; C4-C5-C6-O7 66°; C5-C6-O7-H17 -60°	2.43
4	C3-C4-C5-C6 -104°; C4-C5-C6-O7 -178°; C5-C6-O7-H17 -177°	3.16

COCSSCc1ccc(Cl)cc1:

conformer	shape	relative energy (kcal/mol)
1	C1-O2-C3-S4 -71°; O2-C3-S4-S5 99°; C3-S4-S5-C6 90°; S4-S5-C6-C7 -62°; S5-C6-C7-C8 -77°	0.00
2	C1-O2-C3-S4 -68°; O2-C3-S4-S5 -67°; C3-S4-S5-C6 -92°; S4-S5-C6-C7 61°; S5-C6-C7-C8 -103°	0.17
3	C1-O2-C3-S4 -73°; O2-C3-S4-S5 -86°; C3-S4-S5-C6 99°; S4-S5-C6-C7 -62°; S5-C6-C7-C8 -66°	0.41
4	C1-O2-C3-S4 71°; O2-C3-S4-S5 69°; C3-S4-S5-C6 -84°; S4-S5-C6-C7 180°; S5-C6-C7-C8 88°	0.59
5	C1-O2-C3-S4 81°; O2-C3-S4-S5 -176°; C3-S4-S5-C6 94°; S4-S5-C6-C7 -59°; S5-C6-C7-C8 -75°	1.24

O=C(O)CSSCOC(F)(F)F:

conformer	shape	relative energy (kcal/mol)
1	O1-C2-O3-H13 1°; O1-C2-C4-S5 -26°; C2-C4-S5-S6 -86°; C4-S5-S6-C7 82°; S5-S6-C7-O8 -81°	0.00
2	O1-C2-O3-H13 0°; O1-C2-C4-S5 -7°; C2-C4-S5-S6 -65°; C4-S5-S6-C7 -89°; S5-S6-C7-O8 74°	0.44
3	O1-C2-O3-H13 -1°; O1-C2-C4-S5 -20°; C2-C4-S5-S6 -62°; C4-S5-S6-C7 -86°; S5-S6-C7-O8 73°	0.56
4	O1-C2-O3-H13 0°; O1-C2-C4-S5 -5°; C2-C4-S5-S6 -176°; C4-S5-S6-C7 -86°; S5-S6-C7-O8 74°	0.70
5	O1-C2-O3-H13 0°; O1-C2-C4-S5 4°; C2-C4-S5-S6 176°; C4-S5-S6-C7 86°; S5-S6-C7-O8 -74°	0.71